**Bond strengths, computed (gas phase, 298.15 K, ±0.6 kcal/mol)**

NC(Cc1ccccc1)C(=O)NCCl

bond	radicals formed	bond dissociation enthalpy (kcal/mol)
C-H	NC(Cc1cc[c]cc1)C(=O)NCCl + [H] (hydrogen atom)	113.2
N-H	NC(Cc1ccccc1)C(=O)[N]CCl + [H] (hydrogen atom)	113.0
C-H	NC(Cc1c[c]ccc1)C(=O)NCCl + [H] (hydrogen atom)	112.8
C-H	NC(Cc1[c]cccc1)C(=O)NCCl + [H] (hydrogen atom)	112.2
C-C	[CH2]C(N)C(=O)NCCl + [c]1ccccc1 (phenyl radical)	105.4
N-H	[NH]C(Cc1ccccc1)C(=O)NCCl + [H] (hydrogen atom)	101.3
C-N	NC([C]=O)Cc1ccccc1 + [NH]CCl	98.9
C-N	[NH]C(=O)C(N)Cc1ccccc1 + [CH2]Cl	98.6
C-H	NC(Cc1ccccc1)C(=O)N[CH]Cl + [H] (hydrogen atom)	94.7
C-H	NC([CH]c1ccccc1)C(=O)NCCl + [H] (hydrogen atom)	91.4
C-C	N[CH]Cc1ccccc1 + O=[C]NCCl	85.7
C-N	[NH2] (amino radical) + O=C([CH]Cc1ccccc1)NCCl	84.2
C-H	N[C](Cc1ccccc1)C(=O)NCCl + [H] (hydrogen atom)	83.3
C-Cl	[CH2]NC(=O)C(N)Cc1ccccc1 + [Cl] (chlorine atom)	78.1
C-C	N[CH]C(=O)NCCl + [CH2]c1ccccc1 (benzyl radical)	63.9

NC(Cc1ccccc1)C(=O)NCF

bond	radicals formed	bond dissociation enthalpy (kcal/mol)
C-H	NC(Cc1cc[c]cc1)C(=O)NCF + [H] (hydrogen atom)	112.9
C-H	NC(Cc1[c]cccc1)C(=O)NCF + [H] (hydrogen atom)	112.9
C-H	NC(Cc1c[c]ccc1)C(=O)NCF + [H] (hydrogen atom)	112.5
N-H	NC(Cc1ccccc1)C(=O)[N]CF + [H] (hydrogen atom)	110.8
C-F	[CH2]NC(=O)C(N)Cc1ccccc1 + [F] (fluorine atom)	108.6
C-C	[CH2]C(N)C(=O)NCF + [c]1ccccc1 (phenyl radical)	104.9
C-N	[NH]C(=O)C(N)Cc1ccccc1 + [CH2]F	104.3
N-H	[NH]C(Cc1ccccc1)C(=O)NCF + [H] (hydrogen atom)	100.9
C-H	NC(Cc1ccccc1)C(=O)N[CH]F + [H] (hydrogen atom)	98.2
C-N	NC([C]=O)Cc1ccccc1 + [NH]CF	97.9
C-H	NC([CH]c1ccccc1)C(=O)NCF + [H] (hydrogen atom)	92.1
C-H	N[C](Cc1ccccc1)C(=O)NCF + [H] (hydrogen atom)	85.7
C-C	N[CH]Cc1ccccc1 + O=[C]NCF	84.6
C-N	[NH2] (amino radical) + O=C([CH]Cc1ccccc1)NCF	83.9
C-C	N[CH]C(=O)NCF + [CH2]c1ccccc1 (benzyl radical)	62.4

NC(Cc1ccccc1)C(=O)NCc1ccco1

bond	radicals formed	bond dissociation enthalpy (kcal/mol)
C-H	NC(Cc1ccccc1)C(=O)NCc1[c]cco1 + [H] (hydrogen atom)	119.9
C-H	NC(Cc1ccccc1)C(=O)NCc1c[c]co1 + [H] (hydrogen atom)	119.9
C-H	NC(Cc1ccccc1)C(=O)NCc1cc[c]o1 + [H] (hydrogen atom)	119.7
C-H	NC(Cc1[c]cccc1)C(=O)NCc1ccco1 + [H] (hydrogen atom)	112.7
C-H	NC(Cc1cc[c]cc1)C(=O)NCc1ccco1 + [H] (hydrogen atom)	112.7
C-H	NC(Cc1c[c]ccc1)C(=O)NCc1ccco1 + [H] (hydrogen atom)	112.3
N-H	NC(Cc1ccccc1)C(=O)[N]Cc1ccco1 + [H] (hydrogen atom)	110.2
C-C	[CH2]C(N)C(=O)NCc1ccco1 + [c]1ccccc1 (phenyl radical)	105.2
C-C	[CH2]NC(=O)C(N)Cc1ccccc1 + [c]1ccco1	104.2
N-H	[NH]C(Cc1ccccc1)C(=O)NCc1ccco1 + [H] (hydrogen atom)	101.0
C-N	NC([C]=O)Cc1ccccc1 + [NH]Cc1ccco1	100.2
C-H	NC([CH]c1ccccc1)C(=O)NCc1ccco1 + [H] (hydrogen atom)	90.3
C-H	N[C](Cc1ccccc1)C(=O)NCc1ccco1 + [H] (hydrogen atom)	84.8
C-N	[NH2] (amino radical) + O=C([CH]Cc1ccccc1)NCc1ccco1	84.6
C-C	N[CH]Cc1ccccc1 + O=[C]NCc1ccco1	84.2
C-N	[NH]C(=O)C(N)Cc1ccccc1 + [CH2]c1ccco1	83.3
C-H	NC(Cc1ccccc1)C(=O)N[CH]c1ccco1 + [H] (hydrogen atom)	81.4
C-C	N[CH]C(=O)NCc1ccco1 + [CH2]c1ccccc1 (benzyl radical)	63.4